Computed bond lengths and angles (gas phase, atoms numbered as in the SMILES, hydrogens last):

C/C(=C/c1ccc(Cl)cc1)C(=O)O:

bond: length (Å)
- C1-C2: 1.500
- C2=C3: 1.342
- C3-C4: 1.470
- C4:C5: 1.397
- C5:C6: 1.388
- C6:C7: 1.388
- C7-Cl8: 1.731
- C7:C9: 1.389
- C9:C10: 1.388
- C2-C11: 1.490
- C11=O12: 1.206
- C11-O13: 1.346
- C10:C4: 1.397

angle: value (degrees)
- C1-C2-C3: 122.4
- C1-C2-C11: 113.7
- C3-C2-C11: 123.8
- C2-C3-C4: 128.5
- C3-C4-C5: 119.3
- C3-C4-C10: 122.2
- C5-C4-C10: 118.5
- C4-C5-C6: 121.2
- C5-C6-C7: 119.0
- C6-C7-Cl8: 119.5
- C6-C7-C9: 121.0
- Cl8-C7-C9: 119.5
- C7-C9-C10: 119.2
- C9-C10-C4: 121.0

C/C(=C\c1ccc(Cl)cc1)C(=O)O:

bond: length (Å)
- C1-C2: 1.499
- C2=C3: 1.346
- C3-C4: 1.466
- C4:C5: 1.400
- C5:C6: 1.387
- C6:C7: 1.389
- C7-Cl8: 1.729
- C7:C9: 1.388
- C9:C10: 1.389
- C2-C11: 1.484
- C11=O12: 1.207
- C11-O13: 1.351
- C10:C4: 1.399

angle: value (degrees)
- C1-C2-C3: 126.5
- C1-C2-C11: 114.5
- C3-C2-C11: 118.9
- C2-C3-C4: 127.7
- C3-C4-C5: 118.3
- C3-C4-C10: 123.4
- C5-C4-C10: 118.2
- C4-C5-C6: 121.4
- C5-C6-C7: 119.0
- C6-C7-Cl8: 119.5
- C6-C7-C9: 121.0
- Cl8-C7-C9: 119.5
- C7-C9-C10: 119.4
- C9-C10-C4: 121.0